## Conformers (computed, isolated molecules, atoms numbered as in the SMILES, hydrogens last, ±0.4 kJ/mol)

### CC(=O)C[C@@](C)(CCl)[C@@]12NCC[C@H]1[C@](F)(S)CN2

conformer	shape	relative energy (kJ/mol)
1	C1-C2-C4-C5 76°; C2-C4-C5-C6 172°; C4-C5-C7-Cl8 -55°; C4-C5-C9-N10 40°; C13-C14-S16-H35 -167°; hydrogen bond N10-H···O3 2.16 Å	0.0
2	C1-C2-C4-C5 137°; C2-C4-C5-C6 56°; C4-C5-C7-Cl8 47°; C4-C5-C9-N10 42°; C13-C14-S16-H35 -165°	0.2
3	C1-C2-C4-C5 150°; C2-C4-C5-C6 -147°; C4-C5-C7-Cl8 -47°; C4-C5-C9-N10 -46°; C13-C14-S16-H35 65°; hydrogen bond N10-H···O3 1.95 Å	5.4
4	C1-C2-C4-C5 -108°; C2-C4-C5-C6 17°; C4-C5-C7-Cl8 -63°; C4-C5-C9-N10 55°; C13-C14-S16-H35 -63°; hydrogen bond N10-H···O3 1.99 Å	6.3
5	C1-C2-C4-C5 -150°; C2-C4-C5-C6 155°; C4-C5-C7-Cl8 52°; C4-C5-C9-N10 36°; C13-C14-S16-H35 64°; hydrogen bond N18-H···O3 2.11 Å	9.2

### CP(C)c1cccnc1C(C)(C)CO

conformer	shape	relative energy (kJ/mol)
1	C1-P2-C4-C5 -59°; N8-C9-C10-C11 119°; C9-C10-C13-O14 64°; C10-C13-O14-H32 -70°; hydrogen bond O14-H···N8 2.05 Å	0.0
2	C1-P2-C4-C5 76°; N8-C9-C10-C11 113°; C9-C10-C13-O14 48°; C10-C13-O14-H32 57°	12.0
3	C1-P2-C4-C5 46°; N8-C9-C10-C11 -117°; C9-C10-C13-O14 179°; C10-C13-O14-H32 179°	15.9
4	C1-P2-C4-C5 48°; N8-C9-C10-C11 121°; C9-C10-C13-O14 59°; C10-C13-O14-H32 -59°	16.4
5	C1-P2-C4-C5 49°; N8-C9-C10-C11 -118°; C9-C10-C13-O14 179°; C10-C13-O14-H32 80°	16.9

### N[C@@H](/N=C/c1ccc(COc2ccccc2)cc1)c1ncc[nH]1

conformer	shape	relative energy (kJ/mol)
1	H24-N1-C2-N3 104°; N1-C2-N3-C4 -5°; N3-C4-C5-C6 -178°; C7-C8-C9-O10 20°; C8-C9-O10-C11 74°; hydrogen bond N1-H···N20 2.26 Å	0.0
2	H24-N1-C2-N3 105°; N1-C2-N3-C4 -5°; N3-C4-C5-C6 3°; C7-C8-C9-O10 25°; C8-C9-O10-C11 73°; hydrogen bond N1-H···N20 2.26 Å	0.0
3	H24-N1-C2-N3 -134°; N1-C2-N3-C4 -4°; N3-C4-C5-C6 -175°; C7-C8-C9-O10 -25°; C8-C9-O10-C11 177°; hydrogen bond N1-H···N20 2.25 Å	2.4
4	H24-N1-C2-N3 -136°; N1-C2-N3-C4 -3°; N3-C4-C5-C6 -175°; C7-C8-C9-O10 117°; C8-C9-O10-C11 178°; hydrogen bond N1-H···N20 2.26 Å	2.6
5	H24-N1-C2-N3 38°; N1-C2-N3-C4 149°; N3-C4-C5-C6 -179°; C7-C8-C9-O10 163°; C8-C9-O10-C11 178°	8.5

### N[C@@H](/N=C\c1ccc(COc2ccccc2)cc1)c1ncc[nH]1

conformer	shape	relative energy (kJ/mol)
1	H24-N1-C2-N3 78°; N1-C2-N3-C4 -134°; N3-C4-C5-C6 135°; C7-C8-C9-O10 18°; C8-C9-O10-C11 76°	0.0
2	H24-N1-C2-N3 79°; N1-C2-N3-C4 -136°; N3-C4-C5-C6 -45°; C7-C8-C9-O10 -24°; C8-C9-O10-C11 -75°	1.2
3	H24-N1-C2-N3 -165°; N1-C2-N3-C4 -90°; N3-C4-C5-C6 -148°; C7-C8-C9-O10 155°; C8-C9-O10-C11 -72°	4.8
4	H24-N1-C2-N3 -149°; N1-C2-N3-C4 -50°; N3-C4-C5-C6 -46°; C7-C8-C9-O10 156°; C8-C9-O10-C11 -74°	16.3
5	H24-N1-C2-N3 -58°; N1-C2-N3-C4 -169°; N3-C4-C5-C6 -103°; C7-C8-C9-O10 26°; C8-C9-O10-C11 74°	19.5

### CP(C)[C@@H]1CC[C@@H]1OC(F)(F)F

conformer	shape	relative energy (kJ/mol)
1	C1-P2-C4-C5 180°; C6-C7-O8-C9 82°; C7-O8-C9-F10 63°	0.0
2	C1-P2-C4-C5 179°; C6-C7-O8-C9 150°; C7-O8-C9-F10 174°	0.4
3	C1-P2-C4-C5 37°; C6-C7-O8-C9 158°; C7-O8-C9-F10 -68°	5.3
4	C1-P2-C4-C5 63°; C6-C7-O8-C9 81°; C7-O8-C9-F10 -179°	7.7

### CP(C)[C@@H]1CC[C@H]1OC(F)(F)F

conformer	shape	relative energy (kJ/mol)
1	C1-P2-C4-C5 -78°; C6-C7-O8-C9 -82°; C7-O8-C9-F10 -61°	0.0
2	C1-P2-C4-C5 167°; C6-C7-O8-C9 -89°; C7-O8-C9-F10 -64°	1.3
3	C1-P2-C4-C5 -56°; C6-C7-O8-C9 -83°; C7-O8-C9-F10 -61°	4.7
4	C1-P2-C4-C5 179°; C6-C7-O8-C9 -170°; C7-O8-C9-F10 62°	5.9
5	C1-P2-C4-C5 -74°; C6-C7-O8-C9 75°; C7-O8-C9-F10 71°	10.1